Conformers (calculated, isolated molecules, atoms numbered as in the SMILES, hydrogens last, ±0.1 kcal/mol):

N#Cc1ccc(C[P@H]C(=O)O)cc1:

conformer: shape, ΔE (kcal/mol)
- 1: C5-C6-C7-P8 -96°; C6-C7-P8-C9 63°; C7-P8-C9-O10 39°; P8-C9-O11-H19 -175°, 0.00
- 2: C5-C6-C7-P8 -87°; C6-C7-P8-C9 -94°; C7-P8-C9-O10 19°; P8-C9-O11-H19 -178°, 1.07
- 3: C5-C6-C7-P8 -96°; C6-C7-P8-C9 166°; C7-P8-C9-O10 30°; P8-C9-O11-H19 -175°, 1.40
- 4: C5-C6-C7-P8 -100°; C6-C7-P8-C9 56°; C7-P8-C9-O10 -138°; P8-C9-O11-H19 174°, 1.57
- 5: C5-C6-C7-P8 82°; C6-C7-P8-C9 164°; C7-P8-C9-O10 -144°; P8-C9-O11-H19 175°, 2.27

N#Cc1ccc(C[P@H]C=O)cc1:

- 1: C5-C6-C7-P8 -96°; C6-C7-P8-C9 67°; C7-P8-C9-O10 31°, 0.00
- 2: C5-C6-C7-P8 89°; C6-C7-P8-C9 -96°; C7-P8-C9-O10 21°, 0.74
- 3: C5-C6-C7-P8 -95°; C6-C7-P8-C9 161°; C7-P8-C9-O10 25°, 1.23
- 4: C5-C6-C7-P8 -100°; C6-C7-P8-C9 55°; C7-P8-C9-O10 -139°, 2.69
- 5: C5-C6-C7-P8 -96°; C6-C7-P8-C9 58°; C7-P8-C9-O10 -138°, 2.71

N#Cc1ccc(C[P@H]CC(=O)O)cc1:

- 1: C5-C6-C7-P8 -77°; C6-C7-P8-C9 -74°; C7-P8-C9-C10 -57°; P8-C9-C10-O11 87°; C9-C10-O12-H22 177°, 0.00
- 2: C5-C6-C7-P8 -98°; C6-C7-P8-C9 52°; C7-P8-C9-C10 77°; P8-C9-C10-O11 -75°; C9-C10-O12-H22 -177°, 0.67
- 3: C5-C6-C7-P8 -99°; C6-C7-P8-C9 49°; C7-P8-C9-C10 87°; P8-C9-C10-O11 110°; C9-C10-O12-H22 179°, 1.89
- 4: C5-C6-C7-P8 -70°; C6-C7-P8-C9 -60°; C7-P8-C9-C10 -49°; P8-C9-C10-O11 -15°; C9-C10-O12-H22 178°, 2.20
- 5: C5-C6-C7-P8 -100°; C6-C7-P8-C9 50°; C7-P8-C9-C10 -71°; P8-C9-C10-O11 -34°; C9-C10-O12-H22 178°, 2.74

N#Cc1ccc(C[P@H]Cc2ccccc2)cc1:

- 1: C5-C6-C7-P8 -58°; C6-C7-P8-C9 -75°; C7-P8-C9-C10 -46°; P8-C9-C10-C11 112°, 0.00
- 2: C5-C6-C7-P8 -61°; C6-C7-P8-C9 -88°; C7-P8-C9-C10 64°; P8-C9-C10-C11 -128°, 0.42
- 3: C5-C6-C7-P8 79°; C6-C7-P8-C9 50°; C7-P8-C9-C10 -164°; P8-C9-C10-C11 93°, 0.81
- 4: C5-C6-C7-P8 87°; C6-C7-P8-C9 169°; C7-P8-C9-C10 71°; P8-C9-C10-C11 72°, 1.17
- 5: C5-C6-C7-P8 -74°; C6-C7-P8-C9 -75°; C7-P8-C9-C10 -168°; P8-C9-C10-C11 -88°, 1.44

N#Cc1ccc(C[P@H]c2ccncc2)cc1:

- 1: C5-C6-C7-P8 -95°; C6-C7-P8-C9 50°; C7-P8-C9-C10 -93°, 0.00
- 2: C5-C6-C7-P8 100°; C6-C7-P8-C9 -68°; C7-P8-C9-C10 -83°, 0.80
- 3: C5-C6-C7-P8 -97°; C6-C7-P8-C9 168°; C7-P8-C9-C10 83°, 1.99

N#Cc1ccc([P@H]CB(O)O)cc1:

- 1: C5-C6-P7-C8 -87°; C6-P7-C8-B9 -46°; P7-C8-B9-O10 101°; C8-B9-O10-H19 0°; C8-B9-O11-H20 178°, 0.00
- 2: C5-C6-P7-C8 -83°; C6-P7-C8-B9 -45°; P7-C8-B9-O10 -74°; C8-B9-O10-H19 -2°; C8-B9-O11-H20 -177°, 0.48
- 3: C5-C6-P7-C8 -103°; C6-P7-C8-B9 74°; P7-C8-B9-O10 105°; C8-B9-O10-H19 -179°; C8-B9-O11-H20 2°, 0.56
- 4: C5-C6-P7-C8 103°; C6-P7-C8-B9 -39°; P7-C8-B9-O10 -72°; C8-B9-O10-H19 178°; C8-B9-O11-H20 -176°, 2.28
- 5: C5-C6-P7-C8 -102°; C6-P7-C8-B9 59°; P7-C8-B9-O10 -126°; C8-B9-O10-H19 179°; C8-B9-O11-H20 179°, 3.49